## Effects of one substituent, calculated (gas phase, 298.15 K, ±0.5 kcal/mol)

### Bond dissociation enthalpy

substituent,molecule,product,bond dissociation enthalpy (kcal/mol)
acetoxy,CC(=O)Oc1ccc2c(S)c[nH]c2c1,CC(=O)Oc1c[c]c2c(S)c[nH]c2c1 + [H],114.3
fluoro,Fc1ccc2c(S)c[nH]c2c1,Fc1c[c]c2c(S)c[nH]c2c1 + [H],114.4
aminomethyl,NCc1ccc2c(S)c[nH]c2c1,NCc1c[c]c2c(S)c[nH]c2c1 + [H],113.8
dimethylamino,CN(C)c1ccc2c(S)c[nH]c2c1,CN(C)c1c[c]c2c(S)c[nH]c2c1 + [H],113.6
acetyl,CC(=O)c1ccc2c(S)c[nH]c2c1,CC(=O)c1c[c]c2c(S)c[nH]c2c1 + [H],114.2
methylsulfonyl,CS(=O)(=O)c1ccc2c(S)c[nH]c2c1,CS(=O)(=O)c1c[c]c2c(S)c[nH]c2c1 + [H],114.5
benzyl,Sc1c[nH]c2cc(Cc3ccccc3)ccc12,Sc1c[nH]c2cc(Cc3ccccc3)c[c]c12 + [H],113.7
acetamido,CC(=O)Nc1ccc2c(S)c[nH]c2c1,CC(=O)Nc1c[c]c2c(S)c[nH]c2c1 + [H],114.2
bromo,Sc1c[nH]c2cc(Br)ccc12,Sc1c[nH]c2cc(Br)c[c]c12 + [H],114.2
amino,Nc1ccc2c(S)c[nH]c2c1,Nc1c[c]c2c(S)c[nH]c2c1 + [H],113.9
methoxycarbonyl,COC(=O)c1ccc2c(S)c[nH]c2c1,COC(=O)c1c[c]c2c(S)c[nH]c2c1 + [H],114.2
isopropyl,CC(C)c1ccc2c(S)c[nH]c2c1,CC(C)c1c[c]c2c(S)c[nH]c2c1 + [H],113.7
chloro,Sc1c[nH]c2cc(Cl)ccc12,Sc1c[nH]c2cc(Cl)c[c]c12 + [H],114.2
vinyl,C=Cc1ccc2c(S)c[nH]c2c1,C=Cc1c[c]c2c(S)c[nH]c2c1 + [H],113.6
mercapto,Sc1ccc2c(S)c[nH]c2c1,Sc1c[c]c2c(S)c[nH]c2c1 + [H],114.1
tert-butyl,CC(C)(C)c1ccc2c(S)c[nH]c2c1,CC(C)(C)c1c[c]c2c(S)c[nH]c2c1 + [H],113.6
phenyl,Sc1c[nH]c2cc(-c3ccccc3)ccc12,Sc1c[nH]c2cc(-c3ccccc3)c[c]c12 + [H],113.9
cyano,N#Cc1ccc2c(S)c[nH]c2c1,N#Cc1c[c]c2c(S)c[nH]c2c1 + [H],114.7
ethyl,CCc1ccc2c(S)c[nH]c2c1,CCc1c[c]c2c(S)c[nH]c2c1 + [H],113.8
methyl,Cc1ccc2c(S)c[nH]c2c1,Cc1c[c]c2c(S)c[nH]c2c1 + [H],113.8

substituent,molecule,product,bond dissociation enthalpy (kcal/mol)
fluoro,CC(F)CS(C)(=O)=O,C[C](F)CS(C)(=O)=O + [H],96.8
carboxy,CC(CS(C)(=O)=O)C(=O)O,C[C](CS(C)(=O)=O)C(=O)O + [H],88.6
ethynyl,C#CC(C)CS(C)(=O)=O,C#C[C](C)CS(C)(=O)=O + [H],84.7
ethyl,CCC(C)CS(C)(=O)=O,CC[C](C)CS(C)(=O)=O + [H],94.3
carbamoyl,CC(CS(C)(=O)=O)C(N)=O,C[C](CS(C)(=O)=O)C(N)=O + [H],90.5
hydroxy,CC(O)CS(C)(=O)=O,C[C](O)CS(C)(=O)=O + [H],91.6
H,CCCS(C)(=O)=O,C[CH]CS(C)(=O)=O + [H],97.1
methylthio,CSC(C)CS(C)(=O)=O,CS[C](C)CS(C)(=O)=O + [H],89.3
methyl,CC(C)CS(C)(=O)=O,C[C](C)CS(C)(=O)=O + [H],94.5
hydroxymethyl,CC(CO)CS(C)(=O)=O,C[C](CO)CS(C)(=O)=O + [H],94.8
mercapto,CC(S)CS(C)(=O)=O,C[C](S)CS(C)(=O)=O + [H],90.1
cyclopropyl,CC(CS(C)(=O)=O)C1CC1,C[C](CS(C)(=O)=O)C1CC1 + [H],92.9
methylsulfonyl,CC(CS(C)(=O)=O)S(C)(=O)=O,C[C](CS(C)(=O)=O)S(C)(=O)=O + [H],94.3
cyano,CC(C#N)CS(C)(=O)=O,C[C](C#N)CS(C)(=O)=O + [H],88.4
bromo,CC(Br)CS(C)(=O)=O,C[C](Br)CS(C)(=O)=O + [H],94.4
benzyl,CC(Cc1ccccc1)CS(C)(=O)=O,C[C](Cc1ccccc1)CS(C)(=O)=O + [H],94.8
vinyl,C=CC(C)CS(C)(=O)=O,C=C[C](C)CS(C)(=O)=O + [H],81.7
diazomethyl,CC(C=[N+]=[N-])CS(C)(=O)=O,C[C](C=[N+]=[N-])CS(C)(=O)=O + [H],72.9
nitro,CC(CS(C)(=O)=O)[N+](=O)[O-],C[C](CS(C)(=O)=O)[N+](=O)[O-] + [H],91.7
chloro,CC(Cl)CS(C)(=O)=O,C[C](Cl)CS(C)(=O)=O + [H],93.8

### Proton affinity

substituent,molecule,product,proton affinity (kcal/mol)
cyclopropyl,C=CCC(O)CC1CC1,C=CCC([OH2+])CC1CC1,199.0
benzyl,C=CCC(O)CCc1ccccc1,C=CCC([OH2+])CCc1ccccc1,205.6
methoxy,C=CCC(O)COC,C=CCC([OH2+])COC,202.8
tert-butyl,C=CCC(O)CC(C)(C)C,C=CCC([OH2+])CC(C)(C)C,200.4
formyl,C=CCC(O)CC=O,C=CCC([OH2+])CC=O,202.8
fluoro,C=CCC(O)CF,C=CCC([OH2+])CF,191.6
trifluoromethyl,C=CCC(O)CC(F)(F)F,C=CCC([OH2+])CC(F)(F)F,190.4
methylsulfonyl,C=CCC(O)CS(C)(=O)=O,C=CCC([OH2+])CS(C)(=O)=O,203.3
sulfooxy,C=CCC(O)COS(=O)(=O)O,C=CCC([OH2+])COS(=O)(=O)O,196.5
mercapto,C=CCC(O)CS,C=CCC([OH2+])CS,195.9
cyano,C=CCC(O)CC#N,C=CCC([OH2+])CC#N,185.9
isopropyl,C=CCC(O)CC(C)C,C=CCC([OH2+])CC(C)C,197.9
H,C=CCC(C)O,C=CCC(C)[OH2+],195.1
chloro,C=CCC(O)CCl,C=CCC([OH2+])CCl,193.0
phenyl,C=CCC(O)Cc1ccccc1,C=CCC([OH2+])Cc1ccccc1,198.1
bromo,C=CCC(O)CBr,C=CCC([OH2+])CBr,193.7
methyl,C=CCC(O)CC,C=CCC([OH2+])CC,196.5
hydroxy,C=CCC(O)CO,C=CCC([OH2+])CO,198.8
ethyl,C=CCC(O)CCC,C=CCC([OH2+])CCC,196.6
hydroperoxy,C=CCC(O)COO,C=CCC([OH2+])COO,200.9